## Conformers (calculated, gas phase, atoms numbered as in the SMILES, hydrogens last, ±0.4 kJ/mol)

### C=Cn1cc(C#C[C@H]2CC[C@@H](C(C)=O)C[C@@]2(C)C(N)=O)cc1C

conformer: shape | energy above the lowest (kJ/mol)
1: C1-C2-N3-C4 5°; C10-C11-C12-C13 -164°; C15-C16-C18-N19 152°; C16-C18-N19-H42 0°; C7 on C8 equatorial; C12 on C11 axial; C17 on C16 equatorial; C18 on C16 axial | 0.0
2: C1-C2-N3-C4 -4°; C10-C11-C12-C13 -167°; C15-C16-C18-N19 151°; C16-C18-N19-H42 176°; C7 on C8 equatorial; C12 on C11 axial; C17 on C16 equatorial; C18 on C16 axial | 0.9
3: C1-C2-N3-C4 -1°; C10-C11-C12-C13 -56°; C15-C16-C18-N19 -5°; C16-C18-N19-H42 174°; C7 on C8 axial; C12 on C11 equatorial; C17 on C16 axial; C18 on C16 equatorial | 9.5
4: C1-C2-N3-C4 -2°; C10-C11-C12-C13 -92°; C15-C16-C18-N19 135°; C16-C18-N19-H42 -31°; C7 on C8 axial; C12 on C11 equatorial; C17 on C16 axial; C18 on C16 equatorial | 14.4
5: C1-C2-N3-C4 178°; C10-C11-C12-C13 178°; C15-C16-C18-N19 140°; C16-C18-N19-H42 -32°; C7 on C8 axial; C12 on C11 equatorial; C17 on C16 axial; C18 on C16 equatorial | 17.1

### C=Cn1cc(C(=O)[C@H]2C[C@H](NC(C)=O)c3nnccc32)c(C#N)n1

1: C1-C2-N3-C4 -180°; C4-C5-C6-O7 4°; C5-C6-C8-C9 73°; C9-C10-N11-C12 73°; C10-N11-C12-C13 172° | 0.0
2: C1-C2-N3-C4 179°; C4-C5-C6-O7 9°; C5-C6-C8-C9 72°; C9-C10-N11-C12 70°; C10-N11-C12-C13 -179° | 3.6
3: C1-C2-N3-C4 -180°; C4-C5-C6-O7 -2°; C5-C6-C8-C9 163°; C9-C10-N11-C12 75°; C10-N11-C12-C13 170° | 9.1
4: C1-C2-N3-C4 -1°; C4-C5-C6-O7 -1°; C5-C6-C8-C9 162°; C9-C10-N11-C12 74°; C10-N11-C12-C13 172° | 10.9
5: C1-C2-N3-C4 -180°; C4-C5-C6-O7 179°; C5-C6-C8-C9 72°; C9-C10-N11-C12 68°; C10-N11-C12-C13 170° | 11.8

### C=Cn1cc(OC)c(C)c1O[C@]1(C(C)=O)CCO[C@H](N(C)C)C1

1: C1-C2-N3-C4 -9°; C4-C5-O6-C7 0°; C8-C10-O11-C12 82°; C10-O11-C12-C13 -88°; O11-C12-C13-C14 -59°; O11 on C12 equatorial; C13 on C12 axial; N20 on C19 equatorial | 0.0
2: C1-C2-N3-C4 -8°; C4-C5-O6-C7 -1°; C8-C10-O11-C12 86°; C10-O11-C12-C13 57°; O11-C12-C13-C14 -85°; O11 on C12 equatorial; C13 on C12 axial; N20 on C19 equatorial | 5.6
3: C1-C2-N3-C4 5°; C4-C5-O6-C7 2°; C8-C10-O11-C12 -118°; C10-O11-C12-C13 -116°; O11-C12-C13-C14 -33°; O11 on C12 axial; C13 on C12 equatorial; N20 on C19 axial | 22.8
4: C1-C2-N3-C4 -169°; C4-C5-O6-C7 0°; C8-C10-O11-C12 -62°; C10-O11-C12-C13 -19°; O11-C12-C13-C14 -58°; O11 on C12 equatorial; C13 on C12 axial; N20 on C19 equatorial | 24.9
5: C1-C2-N3-C4 -151°; C4-C5-O6-C7 2°; C8-C10-O11-C12 -91°; C10-O11-C12-C13 172°; O11-C12-C13-C14 28° | 28.4

### C=Cn1cc(P(C)C)c(F)c1SC

1: C1-C2-N3-C4 11°; C4-C5-P6-C7 -130°; C9-C11-S12-C13 -98° | 0.0
2: C1-C2-N3-C4 -9°; C4-C5-P6-C7 116°; C9-C11-S12-C13 97° | 5.6
3: C1-C2-N3-C4 -174°; C4-C5-P6-C7 131°; C9-C11-S12-C13 -103° | 8.5

### C=Cn1cc([N+](=O)[O-])c(COc2snc(NN)c2C(N)=O)n1

1: C1-C2-N3-C4 176°; C4-C5-N6-O7 177°; C5-C9-C10-O11 -61°; C9-C10-O11-C12 -73°; C10-O11-C12-S13 -21°; hydrogen bond N16-H···O21 2.00 Å | 0.0
2: C1-C2-N3-C4 179°; C4-C5-N6-O7 175°; C5-C9-C10-O11 -60°; C9-C10-O11-C12 -73°; C10-O11-C12-S13 -22°; hydrogen bond N16-H···O21 1.99 Å | 0.1
3: C1-C2-N3-C4 0°; C4-C5-N6-O7 -175°; C5-C9-C10-O11 59°; C9-C10-O11-C12 72°; C10-O11-C12-S13 21°; hydrogen bond N16-H···O21 2.00 Å | 2.1
4: C1-C2-N3-C4 -2°; C4-C5-N6-O7 176°; C5-C9-C10-O11 -68°; C9-C10-O11-C12 -64°; C10-O11-C12-S13 -59°; hydrogen bond N16-H···O21 2.01 Å | 2.8
5: C1-C2-N3-C4 -179°; C4-C5-N6-O7 1°; C5-C9-C10-O11 64°; C9-C10-O11-C12 173°; C10-O11-C12-S13 -21°; hydrogen bond N16-H···O21 2.02 Å | 4.7

### C=Cn1cc2c(c1)[C@H](/C(=N/C1CCCCC1)OCC)C2

1: C1-C2-N3-C4 179°; C6-C8-C9-N10 11°; C9-N10-C11-C12 -92°; C8-C9-O17-C18 -25°; C9-O17-C18-C19 -78°; N10 on C11 equatorial | 0.0
2: C1-C2-N3-C4 177°; C6-C8-C9-N10 130°; C9-N10-C11-C12 -131°; C8-C9-O17-C18 103°; C9-O17-C18-C19 -141°; N10 on C11 equatorial | 0.6
3: C1-C2-N3-C4 -1°; C6-C8-C9-N10 130°; C9-N10-C11-C12 -86°; C8-C9-O17-C18 34°; C9-O17-C18-C19 173°; N10 on C11 equatorial | 1.6
4: C1-C2-N3-C4 2°; C6-C8-C9-N10 -105°; C9-N10-C11-C12 66°; C8-C9-O17-C18 -13°; C9-O17-C18-C19 178°; N10 on C11 equatorial | 4.6
5: C1-C2-N3-C4 -3°; C6-C8-C9-N10 -119°; C9-N10-C11-C12 123°; C8-C9-O17-C18 -106°; C9-O17-C18-C19 174°; N10 on C11 axial | 6.0